## Enthalpies of homolysis, computed (isolated molecules, 298.15 K, some bonds left out, ±2 kJ/mol)

### Clc1ccon1

| bond | radicals formed | enthalpy of homolysis (kJ/mol) |
| --- | --- | --- |
| C-H | Clc1[c]con1 + hydrogen atom, [H] | 514 |
| C-H | Clc1c[c]on1 + hydrogen atom, [H] | 497 |
| C-Cl | chlorine atom, [Cl] + [c]1ccon1 | 410 |

### O=C(O)c1cnc(C(=O)O)cn1

| bond | radicals formed | enthalpy of homolysis (kJ/mol) |
| --- | --- | --- |
| O-H | [O]C(=O)c1cnc(C(=O)O)cn1 + hydrogen atom, [H] | 473 |
| C-O | O=[C]c1cnc(C(=O)O)cn1 + hydroxyl radical, [OH] | 469 |
| C-H | O=C(O)c1[c]nc(C(=O)O)cn1 + hydrogen atom, [H] | 468 |
| C-C | O=[C]O + O=C(O)c1cn[c]cn1 | 419 |

### C=C=CC(=C)C

| bond | radicals formed | enthalpy of homolysis (kJ/mol) |
| --- | --- | --- |
| C-H | [CH]=C(C)C=C=C + hydrogen atom, [H] | 472 |
| C-C | C=[C]C=C=C + methyl radical, [CH3] | 426 |
| C-C | [CH]=C=C + C=[C]C | 386 |
| C-H | [CH2]C(=C)C=C=C + hydrogen atom, [H] | 377 |
| C-H | C=C=[C]C(=C)C + hydrogen atom, [H] | 365 |
| C-H | [CH]=C=CC(=C)C + hydrogen atom, [H] | 351 |

### O=C(Cc1ccco1)OP(=O)(O)O

| bond | radicals formed | enthalpy of homolysis (kJ/mol) |
| --- | --- | --- |
| O-P | O=C(Cc1ccco1)O[P](=O)O + hydroxyl radical, [OH] | 517 |
| C-H | O=C(Cc1c[c]co1)OP(=O)(O)O + hydrogen atom, [H] | 503 |
| C-H | O=C(Cc1[c]cco1)OP(=O)(O)O + hydrogen atom, [H] | 503 |
| C-H | O=C(Cc1cc[c]o1)OP(=O)(O)O + hydrogen atom, [H] | 503 |
| O-H | [O]P(=O)(O)OC(=O)Cc1ccco1 + hydrogen atom, [H] | 487 |
| O-P | [O]C(=O)Cc1ccco1 + O=[P](O)O | 461 |
| C-C | [CH2]C(=O)OP(=O)(O)O + [c]1ccco1 | 446 |
| C-O | O=[C]Cc1ccco1 + [O]P(=O)(O)O | 425 |
| C-C | O=[C]OP(=O)(O)O + [CH2]c1ccco1 | 331 |
| C-H | O=C([CH]c1ccco1)OP(=O)(O)O + hydrogen atom, [H] | 326 |

### CC(=O)Oc1cc(C2CC2)oc1C(C)(C)C

| bond | radicals formed | enthalpy of homolysis (kJ/mol) |
| --- | --- | --- |
| C-C | CC(=O)Oc1c[c]oc1C(C)(C)C + [CH]1CC1 | 509 |
| C-H | CC(=O)Oc1[c]c(C2CC2)oc1C(C)(C)C + hydrogen atom, [H] | 506 |
| C-C | CC(=O)Oc1[c]oc(C2CC2)c1 + tert-butyl radical, C[C](C)C | 459 |
| C-H | CC(=O)Oc1cc(C2[CH]C2)oc1C(C)(C)C + hydrogen atom, [H] | 454 |
| C-H | [CH2]C(C)(C)c1oc(C2CC2)cc1OC(C)=O + hydrogen atom, [H] | 430 |
| C-O | CC([O])=O + CC(C)(C)c1[c]cc(C2CC2)o1 | 429 |
| C-H | [CH2]C(=O)Oc1cc(C2CC2)oc1C(C)(C)C + hydrogen atom, [H] | 412 |
| C-H | CC(=O)Oc1cc([C]2CC2)oc1C(C)(C)C + hydrogen atom, [H] | 401 |
| C-C | methyl radical, [CH3] + CC(C)(C)c1oc(C2CC2)cc1O[C]=O | 396 |
| C-C | C[C](C)c1oc(C2CC2)cc1OC(C)=O + methyl radical, [CH3] | 304 |
| C-O | acetyl radical, C[C]=O + CC(C)(C)c1oc(C2CC2)cc1[O] | 282 |

### C=CCC(C(C)=O)P(C(F)F)N(C(N)=O)C(=O)c1nnn[nH]1

| bond | radicals formed | enthalpy of homolysis (kJ/mol) |
| --- | --- | --- |
| N-H | C=CCC(C(C)=O)P(C(F)F)N(C([NH])=O)C(=O)c1nnn[nH]1 + hydrogen atom, [H] | 483 |
| C-F | C=CCC(C(C)=O)P([CH]F)N(C(N)=O)C(=O)c1nnn[nH]1 + fluorine atom, [F] | 471 |
| C-H | [CH]=CCC(C(C)=O)P(C(F)F)N(C(N)=O)C(=O)c1nnn[nH]1 + hydrogen atom, [H] | 467 |
| C-C | C=CCC(C(C)=O)P(C(F)F)N([C]=O)C(N)=O + [c]1nnn[nH]1 | 453 |
| C-H | C=[C]CC(C(C)=O)P(C(F)F)N(C(N)=O)C(=O)c1nnn[nH]1 + hydrogen atom, [H] | 451 |
| C-N | C=CCC(C(C)=O)P(C(F)F)N([C]=O)C(=O)c1nnn[nH]1 + amino radical, [NH2] | 439 |
| C-C | vinyl radical, [CH]=C + [CH2]C(C(C)=O)P(C(F)F)N(C(N)=O)C(=O)c1nnn[nH]1 | 416 |
| C-H | C=CCC(C(C)=O)P([C](F)F)N(C(N)=O)C(=O)c1nnn[nH]1 + hydrogen atom, [H] | 410 |
| C-H | [CH2]C(=O)C(CC=C)P(C(F)F)N(C(N)=O)C(=O)c1nnn[nH]1 + hydrogen atom, [H] | 402 |
| C-H | C=CC[C](C(C)=O)P(C(F)F)N(C(N)=O)C(=O)c1nnn[nH]1 + hydrogen atom, [H] | 398 |
| N-P | C=CCC([P]C(F)F)C(C)=O + NC(=O)[N]C(=O)c1nnn[nH]1 | 379 |
| C-N | C=CCC(C(C)=O)P([N]C(N)=O)C(F)F + O=[C]c1nnn[nH]1 | 379 |
| C-C | C=CCC([C]=O)P(C(F)F)N(C(N)=O)C(=O)c1nnn[nH]1 + methyl radical, [CH3] | 378 |
| C-H | C=C[CH]C(C(C)=O)P(C(F)F)N(C(N)=O)C(=O)c1nnn[nH]1 + hydrogen atom, [H] | 368 |
| C-N | C=CCC(C(C)=O)P([N]C(=O)c1nnn[nH]1)C(F)F + N[C]=O | 348 |
| C-C | C=CC[CH]P(C(F)F)N(C(N)=O)C(=O)c1nnn[nH]1 + acetyl radical, C[C]=O | 341 |
| C-P | C=CCC([P]N(C(N)=O)C(=O)c1nnn[nH]1)C(C)=O + F[CH]F | 287 |
| C-P | C=CC[CH]C(C)=O + NC(=O)N([P]C(F)F)C(=O)c1nnn[nH]1 | 286 |
| C-C | allyl radical, [CH2]C=C + CC(=O)[CH]P(C(F)F)N(C(N)=O)C(=O)c1nnn[nH]1 | 272 |

### COc1ccc(CC(=O)CC(O)C2CO2)cc1

| bond | radicals formed | enthalpy of homolysis (kJ/mol) |
| --- | --- | --- |
| C-H | COc1[c]cc(CC(=O)CC(O)C2CO2)cc1 + hydrogen atom, [H] | 472 |
| C-H | COc1c[c]c(CC(=O)CC(O)C2CO2)cc1 + hydrogen atom, [H] | 471 |
| O-H | COc1ccc(CC(=O)CC([O])C2CO2)cc1 + hydrogen atom, [H] | 452 |
| C-H | COc1ccc(CC(=O)CC(O)C2[CH]O2)cc1 + hydrogen atom, [H] | 437 |
| C-H | COc1ccc(CC(=O)CC(O)[C]2CO2)cc1 + hydrogen atom, [H] | 434 |
| C-O | methoxy radical, C[O] + O=C(Cc1cc[c]cc1)CC(O)C1CO1 | 427 |
| C-C | COc1cc[c]cc1 + [CH2]C(=O)CC(O)C1CO1 | 413 |
| C-H | [CH2]Oc1ccc(CC(=O)CC(O)C2CO2)cc1 + hydrogen atom, [H] | 409 |
| C-O | COc1ccc(CC(=O)C[CH]C2CO2)cc1 + hydroxyl radical, [OH] | 398 |
| C-H | COc1ccc(CC(=O)[CH]C(O)C2CO2)cc1 + hydrogen atom, [H] | 391 |
| C-C | COc1ccc(CC(=O)C[CH]O)cc1 + [CH]1CO1 | 388 |
| C-H | COc1ccc(CC(=O)C[C](O)C2CO2)cc1 + hydrogen atom, [H] | 388 |
| C-C | COc1ccc(C[C]=O)cc1 + [CH2]C(O)C1CO1 | 361 |
| C-H | COc1ccc([CH]C(=O)CC(O)C2CO2)cc1 + hydrogen atom, [H] | 346 |
| C-C | [CH2]C(=O)Cc1ccc(OC)cc1 + O[CH]C1CO1 | 334 |
| C-C | [CH2]c1ccc(OC)cc1 + O=[C]CC(O)C1CO1 | 305 |
| C-O | methyl radical, [CH3] + [O]c1ccc(CC(=O)CC(O)C2CO2)cc1 | 272 |

### CS(=O)(=O)c1ncc(Cc2ccccc2)cn1

| bond | radicals formed | enthalpy of homolysis (kJ/mol) |
| --- | --- | --- |
| C-H | CS(=O)(=O)c1ncc(Cc2cc[c]cc2)cn1 + hydrogen atom, [H] | 474 |
| C-H | CS(=O)(=O)c1ncc(Cc2c[c]ccc2)cn1 + hydrogen atom, [H] | 472 |
| C-H | CS(=O)(=O)c1ncc(Cc2[c]cccc2)cn1 + hydrogen atom, [H] | 472 |
| C-H | CS(=O)(=O)c1n[c]c(Cc2ccccc2)cn1 + hydrogen atom, [H] | 448 |
| C-H | [CH2]S(=O)(=O)c1ncc(Cc2ccccc2)cn1 + hydrogen atom, [H] | 439 |
| C-C | CS(=O)(=O)c1nc[c]cn1 + benzyl radical, [CH2]c1ccccc1 | 392 |
| C-C | [CH2]c1cnc(S(C)(=O)=O)nc1 + phenyl radical, [c]1ccccc1 | 382 |
| C-H | CS(=O)(=O)c1ncc([CH]c2ccccc2)cn1 + hydrogen atom, [H] | 348 |
| C-S | C[S](=O)=O + [c]1ncc(Cc2ccccc2)cn1 | 311 |
| C-S | methyl radical, [CH3] + O=[S](=O)c1ncc(Cc2ccccc2)cn1 | 309 |